Calculated acidities of CC(=O)Nc1ccc(C)c(C(C)=O)c1 (isolated molecules, 298.15 K, ±0.03 eV)

ion formed,atom,deprotonation enthalpy (eV)
CC(=O)[N-]c1ccc(C)c(C(C)=O)c1,N,14.865
[CH2-]C(=O)c1cc(NC(C)=O)ccc1C,C,15.527
[CH2-]C(=O)Nc1ccc(C)c(C(C)=O)c1,C,15.715